Conformers, computed (gas phase, atoms numbered as in the SMILES, hydrogens last, ±0.1 kcal/mol)

CCC=C=CCc1cccs1:

conformer	shape	energy above the lowest (kcal/mol)
1	C1-C2-C3-C4 -114°; C4-C5-C6-C7 -114°; C5-C6-C7-C8 -123°	0.00
2	C1-C2-C3-C4 119°; C4-C5-C6-C7 -119°; C5-C6-C7-C8 -124°	0.05
3	C1-C2-C3-C4 -2°; C4-C5-C6-C7 -118°; C5-C6-C7-C8 93°	0.12
4	C1-C2-C3-C4 -119°; C4-C5-C6-C7 124°; C5-C6-C7-C8 -91°	0.80
5	C1-C2-C3-C4 -116°; C4-C5-C6-C7 120°; C5-C6-C7-C8 -77°	0.84

C[C@H](CCN)CC1CC1:

conformer	shape	energy above the lowest (kcal/mol)
1	C1-C2-C3-C4 59°; C2-C3-C4-N5 56°; C3-C4-N5-H18 -180°; C1-C2-C6-C7 -64°; C2-C6-C7-C8 -79°	0.00
2	C1-C2-C3-C4 58°; C2-C3-C4-N5 59°; C3-C4-N5-H18 -70°; C1-C2-C6-C7 -63°; C2-C6-C7-C8 164°	0.09
3	C1-C2-C3-C4 63°; C2-C3-C4-N5 175°; C3-C4-N5-H18 -64°; C1-C2-C6-C7 -62°; C2-C6-C7-C8 163°	0.20
4	C1-C2-C3-C4 63°; C2-C3-C4-N5 175°; C3-C4-N5-H18 -56°; C1-C2-C6-C7 -62°; C2-C6-C7-C8 163°	0.25
5	C1-C2-C3-C4 64°; C2-C3-C4-N5 173°; C3-C4-N5-H18 63°; C1-C2-C6-C7 -64°; C2-C6-C7-C8 -79°	0.30